# Computed reaction enthalpies from bond strengths (isolated molecules, 298.15 K, bond dissociation enthalpies in kJ/mol, ±2 kJ/mol)

BrCCc1ccccc1 + [H][H] (hydrogen) -> Cc1ccccc1 (toluene) + CBr (bromomethane)
Broken: C-C in BrCCc1ccccc1 326.4, H-H in [H][H] (hydrogen) 435.4
Formed: C-H in Cc1ccccc1 (toluene) 374.7, C-H in CBr (bromomethane) 420.9
ΔH = 761.8 - 795.6 = -33.8 kJ/mol